## Torsional profiles (computed, isolated molecules, the rest relaxed at each angle, atoms numbered as in the SMILES, hydrogens last, machine-learned potential, ±0.004 eV)

### C[Si](C)(C)c1ccc[nH]1

C1-Si2-C5-C6 angle (degrees): relative energy (eV)
0: 0.000
15: 0.001
30: 0.003
45: 0.004
60: 0.005
75: 0.004
90: 0.003
105: 0.001
120: 0.000
135: 0.001
150: 0.003
165: 0.004
180: 0.005
195: 0.004
210: 0.003
225: 0.001
240: 0.000
255: 0.001
270: 0.003
285: 0.004
300: 0.005
315: 0.004
330: 0.003
345: 0.001

### C/N=C/C(=O)OC

C3-C4-O6-C7 angle (degrees): relative energy (eV)
0: 0.313
15: 0.299
30: 0.317
45: 0.360
60: 0.419
75: 0.466
90: 0.492
105: 0.465
120: 0.376
135: 0.249
150: 0.121
165: 0.032
180: 0.000
195: 0.032
210: 0.121
225: 0.249
240: 0.376
255: 0.465
270: 0.492
285: 0.466
300: 0.419
315: 0.360
330: 0.317
345: 0.299

### CC(C)/C=C/Br

C1-C2-C4-C5 angle (degrees): relative energy (eV)
0: 0.014
15: 0.024
30: 0.057
45: 0.093
60: 0.101
75: 0.076
90: 0.038
105: 0.009
120: 0.000
135: 0.013
150: 0.044
165: 0.082
180: 0.103
195: 0.082
210: 0.044
225: 0.013
240: 0.000
255: 0.009
270: 0.038
285: 0.076
300: 0.101
315: 0.093
330: 0.057
345: 0.024

### C#C[C@@H](C=C)[S@@](C)=O

C2-C3-C4-C5 angle (degrees): relative energy (eV)
0: 0.000
15: 0.012
30: 0.047
45: 0.093
60: 0.133
75: 0.156
90: 0.161
105: 0.153
120: 0.143
135: 0.137
150: 0.132
165: 0.116
180: 0.080
195: 0.049
210: 0.039
225: 0.043
240: 0.061
255: 0.092
270: 0.131
285: 0.163
300: 0.158
315: 0.111
330: 0.056
345: 0.015

### CC(=N)c1ccc(C(F)(F)F)cc1

C1-C2-C4-C5 angle (degrees): relative energy (eV)
0: 0.018
15: 0.008
30: 0.000
45: 0.009
60: 0.032
75: 0.064
90: 0.079
105: 0.065
120: 0.034
135: 0.009
150: 0.000
165: 0.008
180: 0.017
195: 0.008
210: 0.000
225: 0.009
240: 0.034
255: 0.065
270: 0.079
285: 0.064
300: 0.032
315: 0.009
330: 0.000
345: 0.008